Conformers, calculated (isolated molecules, atoms numbered as in the SMILES, hydrogens last, machine-learned potential, ±0.1 kcal/mol)

**Cc1cc(S(C)(=O)=O)c(CN)c(S(N)(=O)=O)c1OC(F)(F)F**

conformer: shape | relative energy (kcal/mol)
1: C3-C4-S5-C6 103°; C4-C9-C10-N11 -100°; C9-C10-N11-H32 71°; C9-C12-S13-N14 -69°; C12-S13-N14-H34 -78°; hydrogen bond N14-H···N11 1.95 Å | 0.00
2: C3-C4-S5-C6 -11°; C4-C9-C10-N11 -102°; C9-C10-N11-H32 73°; C9-C12-S13-N14 -69°; C12-S13-N14-H34 51°; hydrogen bond N14-H···N11 1.94 Å | 2.41
3: C3-C4-S5-C6 -104°; C4-C9-C10-N11 86°; C9-C10-N11-H32 -62°; C9-C12-S13-N14 -73°; C12-S13-N14-H34 -98°; hydrogen bond N11-H···O8 2.21 Å; hydrogen bond N11-H···O15 2.19 Å | 4.44
4: C3-C4-S5-C6 -117°; C4-C9-C10-N11 -104°; C9-C10-N11-H32 37°; C9-C12-S13-N14 125°; C12-S13-N14-H34 -134° | 4.74
5: C3-C4-S5-C6 -115°; C4-C9-C10-N11 -116°; C9-C10-N11-H32 68°; C9-C12-S13-N14 -80°; C12-S13-N14-H34 78°; hydrogen bond N14-H···N11 2.05 Å | 6.16

**CSCNC(=O)OCF**

1: C1-S2-C3-N4 66°; S2-C3-N4-C5 -103°; C3-N4-C5-O6 -8°; N4-C5-O7-C8 172°; C5-O7-C8-F9 -86° | 0.00
2: C1-S2-C3-N4 65°; S2-C3-N4-C5 -97°; C3-N4-C5-O6 165°; N4-C5-O7-C8 173°; C5-O7-C8-F9 -86° | 1.50
3: C1-S2-C3-N4 66°; S2-C3-N4-C5 -102°; C3-N4-C5-O6 -10°; N4-C5-O7-C8 178°; C5-O7-C8-F9 177° | 2.19
4: C1-S2-C3-N4 -174°; S2-C3-N4-C5 -98°; C3-N4-C5-O6 -12°; N4-C5-O7-C8 172°; C5-O7-C8-F9 -87° | 2.63
5: C1-S2-C3-N4 -68°; S2-C3-N4-C5 -74°; C3-N4-C5-O6 167°; N4-C5-O7-C8 -175°; C5-O7-C8-F9 88° | 2.76

**C#CC[C@H](C=C)S/C=C/CC(=O)O**

1: C2-C3-C4-C5 -65°; C3-C4-C5-C6 125°; C3-C4-S7-C8 -176°; C4-S7-C8-C9 -145°; C8-C9-C10-C11 -132° | 0.00
2: C2-C3-C4-C5 -172°; C3-C4-C5-C6 -11°; C3-C4-S7-C8 63°; C4-S7-C8-C9 -136°; C8-C9-C10-C11 -116° | 0.48
3: C2-C3-C4-C5 -60°; C3-C4-C5-C6 -140°; C3-C4-S7-C8 61°; C4-S7-C8-C9 -141°; C8-C9-C10-C11 -132° | 0.55
4: C2-C3-C4-C5 59°; C3-C4-C5-C6 127°; C3-C4-S7-C8 -168°; C4-S7-C8-C9 -141°; C8-C9-C10-C11 -118° | 0.57
5: C2-C3-C4-C5 -61°; C3-C4-C5-C6 124°; C3-C4-S7-C8 66°; C4-S7-C8-C9 -116°; C8-C9-C10-C11 -119° | 1.26

**O=CC[C@H](CO)CCl**

1: O1-C2-C3-C4 2°; C2-C3-C4-C5 -166°; C3-C4-C5-O6 62°; C4-C5-O6-H15 -176°; C3-C4-C7-Cl8 61° | 0.00
2: O1-C2-C3-C4 -4°; C2-C3-C4-C5 -70°; C3-C4-C5-O6 -61°; C4-C5-O6-H15 175°; C3-C4-C7-Cl8 -65° | 0.07
3: O1-C2-C3-C4 7°; C2-C3-C4-C5 -61°; C3-C4-C5-O6 96°; C4-C5-O6-H15 -57°; C3-C4-C7-Cl8 65°; hydrogen bond O6-H···O1 1.93 Å | 0.69
4: O1-C2-C3-C4 -3°; C2-C3-C4-C5 63°; C3-C4-C5-O6 167°; C4-C5-O6-H15 173°; C3-C4-C7-Cl8 -60° | 1.13
5: O1-C2-C3-C4 1°; C2-C3-C4-C5 64°; C3-C4-C5-O6 57°; C4-C5-O6-H15 71°; C3-C4-C7-Cl8 -60° | 1.54

**C=C[C@H](S/C=C/C(C)(C)C)C(C)(C)C**

1: C1-C2-C3-S4 -113°; C2-C3-S4-C5 67°; C3-S4-C5-C6 142°; C5-C6-C7-C8 125°; C2-C3-C11-C12 -173° | 0.00
2: C1-C2-C3-S4 -112°; C2-C3-S4-C5 65°; C3-S4-C5-C6 -145°; C5-C6-C7-C8 117°; C2-C3-C11-C12 64° | 0.31
3: C1-C2-C3-S4 -122°; C2-C3-S4-C5 77°; C3-S4-C5-C6 3°; C5-C6-C7-C8 -124°; C2-C3-C11-C12 -174° | 0.71
4: C1-C2-C3-S4 -101°; C2-C3-S4-C5 -40°; C3-S4-C5-C6 -141°; C5-C6-C7-C8 -6°; C2-C3-C11-C12 -52° | 2.10
5: C1-C2-C3-S4 -122°; C2-C3-S4-C5 137°; C3-S4-C5-C6 -168°; C5-C6-C7-C8 -123°; C2-C3-C11-C12 -178° | 2.40

**C=C[C@H](S/C=C\C(C)(C)C)C(C)(C)C**

1: C1-C2-C3-S4 -115°; C2-C3-S4-C5 69°; C3-S4-C5-C6 -157°; C5-C6-C7-C8 -177°; C2-C3-C11-C12 -173° | 0.00
2: C1-C2-C3-S4 -116°; C2-C3-S4-C5 68°; C3-S4-C5-C6 171°; C5-C6-C7-C8 124°; C2-C3-C11-C12 -57° | 0.40
3: C1-C2-C3-S4 -123°; C2-C3-S4-C5 145°; C3-S4-C5-C6 159°; C5-C6-C7-C8 178°; C2-C3-C11-C12 58° | 1.06
4: C1-C2-C3-S4 -97°; C2-C3-S4-C5 -41°; C3-S4-C5-C6 -151°; C5-C6-C7-C8 -179°; C2-C3-C11-C12 -171° | 1.91
5: C1-C2-C3-S4 -122°; C2-C3-S4-C5 142°; C3-S4-C5-C6 175°; C5-C6-C7-C8 -1°; C2-C3-C11-C12 59° | 2.09